## Computed reaction enthalpies from bond strengths (gas phase, 298.15 K, bond dissociation enthalpies in kJ/mol, from a machine-learned potential, ±2 kJ/mol)

NC(=O)CC(=O)C=CO + CCl → COC=CC(=O)CC(N)=O + Cl; broken O-H in NC(=O)CC(=O)C=CO 398, C-Cl in CCl 350; formed O-C in COC=CC(=O)CC(N)=O 279, H-Cl in Cl 431; ΔH 748 - 710 = 38 kJ/mol

CCCC(COC(C)=O)N(C)C + N → CCCC(CN)N(C)C + CC(=O)O; broken C-O in CCCC(COC(C)=O)N(C)C 372, N-H in N 449; formed C-N in CCCC(CN)N(C)C 361, O-H in CC(=O)O 457; ΔH 821 - 818 = 3 kJ/mol

CC(C)(C)CCCCCO + O → CC(C)(C)CCO + CCCO; broken C-C in CC(C)(C)CCCCCO 369, O-H in O 496; formed C-O in CC(C)(C)CCO 388, C-H in CCCO 425; ΔH 865 - 813 = 52 kJ/mol